Heats of reaction (calculated, isolated molecules, 298.15 K, from a machine-learned potential, ±0.02 eV)

| reaction | type | reaction enthalpy (eV) | Gibbs energy of reaction (eV) |
| --- | --- | --- | --- |
| N#CC(Cl)CC(F)F + hydrogen chloride (Cl) → N#CCCC(F)F + chlorine (ClCl) | reverse of the chlorination of a saturated carbon | 0.985 | 0.957 |
| NC(=O)CCC(F)F → N#CCCC(F)F + water (O) | reverse of the addition of water to the C≡N bond | 0.827 | 0.345 |
| N#CCC(Cl)C(F)F + hydrogen chloride (Cl) → N#CCCC(F)F + chlorine (ClCl) | reverse of the chlorination of a saturated carbon | 1.101 | 1.068 |
| hydrogen cyanide (C#N) + CCCC(F)F → N#CCCC(F)F + methane (C) | reverse of the exchange of groups with methane | -0.369 | -0.353 |